Geometry (computed, isolated molecules, Å, at the energy minimum)

30
C15H12FNO
H -1.5170 0.1174 -0.8078
C 0.7700 -1.5817 -1.4091
C 1.6317 0.0753 0.8986
C 0.7866 -0.4704 -2.1614
C -0.9659 0.9958 -1.1132
C 0.2281 0.8488 -1.8266
H -2.0200 -3.7688 1.4963
C 0.4191 3.2624 -1.9362
H -2.3803 2.3567 -0.2605
H -0.0833 -0.5713 4.2671
C -1.3102 -2.9613 1.3913
C 0.5494 -0.8996 1.0481
H -1.5001 -2.2657 3.4018
O 1.9757 0.8789 1.7532
H -1.1386 4.3783 -0.9681
C -1.0148 -2.1247 2.4454
H 0.9259 0.3994 3.2510
C -0.6970 -2.7501 0.1643
H 1.1716 -2.4880 -1.8451
H 2.1789 0.0281 -0.0505
N 0.1544 -0.2426 3.3504
H 0.9602 4.1403 -2.2592
F -1.0281 -3.5590 -0.8628
H 1.2764 -0.5383 -3.1265
C -1.4542 2.2594 -0.8091
C 0.2086 -1.7314 -0.0506
C -0.7595 3.3961 -1.2113
C 0.9022 1.9978 -2.2495
H 1.8182 1.8953 -2.8169
C -0.0882 -1.0770 2.2969
SMILES: Nc1ccc(F)c(/C=C\c2ccccc2)c1C=O

31
C14H13N3O
C 0.2957 -0.9564 0.4944
C -2.8463 0.0356 2.1802
H -3.5550 0.8536 2.1717
H 1.8790 3.8374 -4.0236
O 3.5650 -0.7412 -0.6808
N -1.5562 1.1447 0.4394
C 2.0931 0.5952 -2.0543
N 3.1972 1.3096 -2.2460
H -1.9548 2.0120 0.7606
C -1.0600 -2.0789 2.2122
C -3.0559 -1.0427 3.0251
C 2.2905 -0.6987 -1.2688
H 4.0184 3.0044 -3.0736
H -1.8936 -4.0276 3.6726
H -0.3459 -2.8917 2.2117
H 2.1925 -1.5286 -1.9803
C -2.1651 -2.1185 3.0515
N -2.3488 -3.1760 3.9588
C -0.8385 -0.9916 1.3599
H -0.1978 2.4857 -3.6549
C 0.7544 2.1559 -3.2644
H -0.5931 1.2670 0.1627
C 1.2290 -0.8415 -0.2668
H -0.0266 0.3694 -2.3431
C 0.8448 0.9771 -2.5431
H 4.0460 0.0050 -1.0715
C 3.0999 2.4487 -2.9418
C 1.9059 2.9108 -3.4700
H -3.3177 -3.3560 4.1673
C -1.7373 0.0861 1.3366
H -3.9188 -1.0484 3.6784
SMILES: Nc1ccc(N)c(C#C[C@H](O)c2ccccn2)c1